Geometry (calculated, gas phase, Å, at the energy minimum)

**CN(C)C[C@@H]([SiH3])CC=O, C6H15NOSi**

24
CN(C)C[C@@H]([SiH3])CC=O C6H15NOSi
C 0.914 -1.629 1.555
N 0.338 -0.302 1.422
C 0.788 0.547 2.511
C 0.652 0.296 0.133
C -0.177 -0.339 -0.984
Si -1.986 -0.427 -0.424
C 0.063 0.351 -2.323
C -0.538 1.720 -2.454
O -1.257 2.226 -1.626
H 0.531 -2.291 0.782
H 0.636 -2.048 2.521
H 2.013 -1.609 1.486
H 0.504 0.100 3.462
H 1.880 0.687 2.508
H 0.313 1.523 2.432
H 1.731 0.221 -0.091
H 0.402 1.356 0.192
H 0.145 -1.376 -1.110
H -2.843 -0.404 -1.635
H -2.385 0.660 0.480
H -2.217 -1.728 0.241
H 1.134 0.446 -2.539
H -0.344 -0.240 -3.151
H -0.296 2.260 -3.387

Rotational constants (GHz): 2.035, 0.841, 0.780

**C=Cc1cc(SC)n[nH]1, C6H8N2S**

17
C=Cc1cc(SC)n[nH]1 C6H8N2S
C 0.817 2.053 -2.741
C 0.641 0.764 -2.436
C 0.290 0.243 -1.127
C 0.088 -1.062 -0.724
C -0.227 -0.974 0.650
S -0.584 -2.321 1.701
C -0.891 -1.433 3.234
N -0.222 0.285 1.075
N 0.096 1.005 -0.024
H 0.709 2.843 -2.009
H 1.079 2.352 -3.744
H 0.761 0.013 -3.205
H 0.153 -1.946 -1.333
H -1.726 -0.750 3.116
H -0.007 -0.881 3.537
H -1.131 -2.191 3.975
H 0.155 2.001 0.055

Rotational constants (GHz): 5.279, 0.694, 0.615